Bond strengths of COC(=O)C(N)OC(C)=O (computed, gas phase, 298.15 K, machine-learned potential, ±0.5 kcal/mol):

bond: radicals formed; bond dissociation enthalpy (kcal/mol)
C-O: COC(=O)[CH]N + CC([O])=O; 71.9
C-N: COC(=O)[CH]OC(C)=O + [NH2]; 83.7
C-H: COC(=O)[C](N)OC(C)=O + [H]; 86.2
C-C: CO[C]=O + CC(=O)O[CH]N; 87.7
C-O: [CH3] + CC(=O)OC(N)C([O])=O; 88.6
C-C: COC(=O)C(N)O[C]=O + [CH3]; 94.4
C-H: [CH2]C(=O)OC(N)C(=O)OC + [H]; 98.7
C-H: [CH2]OC(=O)C(N)OC(C)=O + [H]; 100.0
C-O: COC(=O)C(N)[O] + C[C]=O; 100.6
C-O: C[O] + CC(=O)OC(N)[C]=O; 101.0
N-H: COC(=O)C([NH])OC(C)=O + [H]; 104.1